Computed positions (bohr), relaxed molecules. Atoms in the order of the SMILES, hydrogens last

atom	x (bohr)	y (bohr)	z (bohr)
O1	-4.256	4.795	-0.270
C2	-2.183	4.020	0.297
O3	-0.393	5.467	1.395
N4	-1.353	1.610	-0.080
C5	1.134	0.848	0.670
C6	3.103	0.957	-1.060
C7	5.509	0.180	-0.354
C8	5.868	-0.701	2.081
F9	8.187	-1.457	2.772
C10	3.929	-0.836	3.830
C11	1.532	-0.056	3.101
C12	-2.912	-0.232	-1.202
C13	-2.210	-2.685	-1.643
C14	-4.180	-4.104	-2.792
C15	-6.301	-2.704	-3.188
S16	-5.969	0.362	-2.182
H17	-1.160	7.107	1.579
H18	2.747	1.650	-2.947
H19	7.084	0.251	-1.650
H20	4.305	-1.535	5.709
H21	-0.033	-0.136	4.412
H22	-0.376	-3.434	-1.165
H23	-4.009	-6.074	-3.292
H24	-8.063	-3.295	-4.016

SMILES: O=C(O)N(c1ccc(F)cc1)c1cccs1

atom	x (bohr)	y (bohr)	z (bohr)
C1	-1.507	3.743	-2.435
O2	-1.366	1.966	-0.441
O3	1.318	1.555	-0.017
C4	1.797	-0.926	-0.854
C5	0.559	-2.971	0.747
C6	-0.223	-2.278	3.382
O7	0.324	-5.067	-0.133
H8	-0.662	2.991	-4.156
H9	-3.518	4.053	-2.721
H10	-0.586	5.504	-1.902
H11	3.844	-1.141	-0.697
H12	1.248	-1.189	-2.823
H13	-0.857	-3.961	4.367
H14	1.354	-1.405	4.377
H15	-1.726	-0.875	3.304

SMILES: COOCC(C)=O